Relaxed molecules: calculated positions (Å); atoms in the order of the SMILES, hydrogens last

CCCC(O)(O)c1cccs1:

Bonds of each atom but hydrogen, with their lengths:
C1: C2 1.53, H12 1.09, H13 1.09, H14 1.09
C2: C1 1.53, C3 1.52, H15 1.09, H16 1.09
C3: C2 1.52, C4 1.53, H17 1.09, H18 1.09
C4: C3 1.53, O5 1.40, O6 1.41, C7 1.51
O5: C4 1.40, H19 0.97
O6: C4 1.41, H20 0.97
C7: C4 1.51, C8 1.37, S11 1.71
C8: C7 1.37, C9 1.42, H21 1.08
C9: C8 1.42, C10 1.36, H22 1.07
C10: C9 1.36, S11 1.71, H23 1.08
S11: C7 1.71, C10 1.71

atom x y z
C1 -0.42 2.55 -1.81
C2 -0.71 1.25 -1.06
C3 -0.21 1.32 0.37
C4 -0.49 0.06 1.20
O5 0.04 0.34 2.47
O6 -1.87 -0.21 1.27
C7 0.15 -1.17 0.61
C8 1.48 -1.49 0.65
C9 1.77 -2.70 -0.04
C10 0.65 -3.26 -0.58
S11 -0.75 -2.34 -0.26
H12 -0.88 3.40 -1.31
H13 -0.80 2.51 -2.83
H14 0.65 2.74 -1.86
H15 -1.78 1.05 -1.07
H16 -0.23 0.42 -1.58
H17 -0.67 2.16 0.90
H18 0.87 1.49 0.39
H19 -0.05 -0.47 2.99
H20 -2.30 0.58 1.62
H21 2.21 -0.88 1.16
H22 2.75 -3.13 -0.11
H23 0.58 -4.18 -1.14

FC/C=C\[C@H]1C[C@H]1S:

Bonds of each atom but hydrogen, with their lengths:
F1: C2 1.40
C2: F1 1.40, C3 1.48, H9 1.09, H10 1.09
C3: C2 1.48, C4 1.33, H11 1.09
C4: C3 1.33, C5 1.48, H12 1.08
C5: C4 1.48, C6 1.51, C7 1.52, H13 1.08
C6: C5 1.51, C7 1.49, H14 1.08, H15 1.08
C7: C5 1.52, C6 1.49, S8 1.78, H16 1.08
S8: C7 1.78, H17 1.33

atom x y z
F1 -3.31 -1.54 0.71
C2 -2.60 -0.55 0.03
C3 -1.41 -1.15 -0.62
C4 -0.14 -0.78 -0.45
C5 0.35 0.29 0.44
C6 1.74 0.20 1.02
C7 1.44 1.25 0.00
S8 2.07 1.12 -1.66
H9 -2.34 0.22 0.75
H10 -3.28 -0.13 -0.71
H11 -1.62 -1.97 -1.30
H12 0.63 -1.29 -1.01
H13 -0.39 0.75 1.08
H14 1.88 0.51 2.04
H15 2.34 -0.64 0.70
H16 1.33 2.27 0.35
H17 3.33 1.44 -1.37